## Conformers (calculated, isolated molecules, atoms numbered as in the SMILES, hydrogens last, ±0.004 eV)

### CN(C)c1cc(C(C)(C)C/C=N\O)sn1

conformer	shape	relative energy (eV)
1	C1-N2-C4-C5 28°; C5-C6-C7-C8 9°; C6-C7-C10-C11 57°; C7-C10-C11-N12 104°; C11-N12-O13-H32 178°	0.000
2	C1-N2-C4-C5 -32°; C5-C6-C7-C8 -1°; C6-C7-C10-C11 58°; C7-C10-C11-N12 105°; C11-N12-O13-H32 179°	0.004
3	C1-N2-C4-C5 -28°; C5-C6-C7-C8 144°; C6-C7-C10-C11 60°; C7-C10-C11-N12 -128°; C11-N12-O13-H32 -179°	0.018
4	C1-N2-C4-C5 -27°; C5-C6-C7-C8 58°; C6-C7-C10-C11 -59°; C7-C10-C11-N12 -105°; C11-N12-O13-H32 -178°	0.019
5	C1-N2-C4-C5 169°; C5-C6-C7-C8 62°; C6-C7-C10-C11 -60°; C7-C10-C11-N12 -106°; C11-N12-O13-H32 -179°	0.019

### CN(C)c1cc(C(F)(F)F)c(/C=N/O)cc1S(C)(=O)=O

conformer	shape	relative energy (eV)
1	C1-N2-C4-C5 29°; C5-C6-C7-F8 122°; C6-C11-C12-N13 170°; C12-N13-O14-H29 179°; C15-C16-S17-C18 -117°	0.000
2	C1-N2-C4-C5 -29°; C5-C6-C7-F8 11°; C6-C11-C12-N13 -22°; C12-N13-O14-H29 180°; C15-C16-S17-C18 119°	0.136
3	C1-N2-C4-C5 35°; C5-C6-C7-F8 -121°; C6-C11-C12-N13 -180°; C12-N13-O14-H29 -180°; C15-C16-S17-C18 4°	0.192

### CN(C)c1cc(C(F)(F)F)c(/C=N\O)cc1S(C)(=O)=O

conformer	shape	relative energy (eV)
1	C1-N2-C4-C5 -30°; C5-C6-C7-F8 6°; C6-C11-C12-N13 143°; C12-N13-O14-H29 -178°; C15-C16-S17-C18 117°	0.000
2	C1-N2-C4-C5 97°; C5-C6-C7-F8 -42°; C6-C11-C12-N13 64°; C12-N13-O14-H29 -178°; C15-C16-S17-C18 117°	0.091

### CN(C)c1cc(C(F)F)cc(C(F)(F)F)c1C#N

conformer	shape	relative energy (eV)
1	C1-N2-C4-C5 -13°; C5-C6-C7-F8 -149°; C10-C11-C12-F13 116°	0.000
2	C1-N2-C4-C5 -123°; C5-C6-C7-F8 -129°; C10-C11-C12-F13 124°	0.005
3	C1-N2-C4-C5 107°; C5-C6-C7-F8 -158°; C10-C11-C12-F13 -119°	0.178

### CN(C)c1cc(C(F)F)cc([C@@H](N)OCc2ccccn2)c1

conformer	shape	relative energy (eV)
1	C1-N2-C4-C5 19°; C5-C6-C7-F8 -87°; C10-C11-C12-N13 102°; C11-C12-N13-H33 172°; C11-C12-O14-C15 75°	0.000
2	C1-N2-C4-C5 -17°; C5-C6-C7-F8 33°; C10-C11-C12-N13 -85°; C11-C12-N13-H33 173°; C11-C12-O14-C15 70°	0.032
3	C1-N2-C4-C5 162°; C5-C6-C7-F8 -158°; C10-C11-C12-N13 -154°; C11-C12-N13-H33 -170°; C11-C12-O14-C15 167°	0.052
4	C1-N2-C4-C5 17°; C5-C6-C7-F8 20°; C10-C11-C12-N13 103°; C11-C12-N13-H33 174°; C11-C12-O14-C15 68°	0.054
5	C1-N2-C4-C5 -163°; C5-C6-C7-F8 24°; C10-C11-C12-N13 -76°; C11-C12-N13-H33 174°; C11-C12-O14-C15 70°	0.069

### CN(C)c1cc([C@@H](O)c2ncon2)c(P(C)C)[nH]1

conformer	shape	relative energy (eV)
1	C1-N2-C4-C5 121°; C5-C6-C7-O8 146°; C6-C7-O8-H27 50°; C6-C7-C9-N10 -66°; C6-C14-P15-C16 142°	0.000
2	C1-N2-C4-C5 122°; C5-C6-C7-O8 -72°; C6-C7-O8-H27 59°; C6-C7-C9-N10 -72°; C6-C14-P15-C16 -124°	0.044
3	C1-N2-C4-C5 -122°; C5-C6-C7-O8 -58°; C6-C7-O8-H27 70°; C6-C7-C9-N10 -79°; C6-C14-P15-C16 -146°	0.053
4	C1-N2-C4-C5 -9°; C5-C6-C7-O8 -43°; C6-C7-O8-H27 149°; C6-C7-C9-N10 59°; C6-C14-P15-C16 110°	0.060
5	C1-N2-C4-C5 6°; C5-C6-C7-O8 141°; C6-C7-O8-H27 55°; C6-C7-C9-N10 80°; C6-C14-P15-C16 145°	0.083